Conformers (computed, isolated molecules, atoms numbered as in the SMILES, hydrogens last, from a machine-learned potential, ±0.1 kcal/mol)

**O=S(=O)(NCBr)c1cccc(Cl)c1**

| conformer | shape | relative energy (kcal/mol) |
| --- | --- | --- |
| 1 | O1-S2-N4-C5 174°; S2-N4-C5-Br6 86°; O1-S2-C7-C8 33° | 0.00 |
| 2 | O1-S2-N4-C5 173°; S2-N4-C5-Br6 87°; O1-S2-C7-C8 -150° | 0.04 |
| 3 | O1-S2-N4-C5 -43°; S2-N4-C5-Br6 140°; O1-S2-C7-C8 -158° | 3.68 |
| 4 | O1-S2-N4-C5 -47°; S2-N4-C5-Br6 154°; O1-S2-C7-C8 25° | 3.76 |

**C=CCCC(=O)NCOC**

| conformer | shape | relative energy (kcal/mol) |
| --- | --- | --- |
| 1 | C1-C2-C3-C4 -118°; C2-C3-C4-C5 -175°; C3-C4-C5-O6 24°; C4-C5-N7-C8 -175°; C5-N7-C8-O9 100° | 0.00 |
| 2 | C1-C2-C3-C4 0°; C2-C3-C4-C5 175°; C3-C4-C5-O6 -39°; C4-C5-N7-C8 174°; C5-N7-C8-O9 -101° | 0.19 |
| 3 | C1-C2-C3-C4 -118°; C2-C3-C4-C5 179°; C3-C4-C5-O6 -32°; C4-C5-N7-C8 175°; C5-N7-C8-O9 -100° | 0.22 |
| 4 | C1-C2-C3-C4 126°; C2-C3-C4-C5 -78°; C3-C4-C5-O6 -148°; C4-C5-N7-C8 177°; C5-N7-C8-O9 -100° | 0.27 |
| 5 | C1-C2-C3-C4 -116°; C2-C3-C4-C5 -70°; C3-C4-C5-O6 -6°; C4-C5-N7-C8 16°; C5-N7-C8-O9 72° | 2.50 |

**CSc1cc(CCO)[nH]n1**

| conformer | shape | relative energy (kcal/mol) |
| --- | --- | --- |
| 1 | C1-S2-C3-C4 -179°; C4-C5-C6-C7 -130°; C5-C6-C7-O8 -67°; C6-C7-O8-H19 177°; hydrogen bond N9-H···O8 2.24 Å | 0.00 |
| 2 | C1-S2-C3-C4 179°; C4-C5-C6-C7 -142°; C5-C6-C7-O8 -64°; C6-C7-O8-H19 -73°; hydrogen bond N9-H···O8 2.18 Å | 0.45 |
| 3 | C1-S2-C3-C4 177°; C4-C5-C6-C7 94°; C5-C6-C7-O8 61°; C6-C7-O8-H19 -74° | 0.99 |
| 4 | C1-S2-C3-C4 -179°; C4-C5-C6-C7 -86°; C5-C6-C7-O8 62°; C6-C7-O8-H19 -58° | 1.25 |

**O=C(O)CNc1cccc(O)c1**

| conformer | shape | relative energy (kcal/mol) |
| --- | --- | --- |
| 1 | O1-C2-O3-H13 1°; O1-C2-C4-N5 10°; C2-C4-N5-C6 -161°; C4-N5-C6-C7 -20°; C9-C10-O11-H20 0° | 0.00 |
| 2 | O1-C2-O3-H13 -1°; O1-C2-C4-N5 -11°; C2-C4-N5-C6 163°; C4-N5-C6-C7 18°; C9-C10-O11-H20 -180° | 0.19 |
| 3 | O1-C2-O3-H13 1°; O1-C2-C4-N5 10°; C2-C4-N5-C6 -162°; C4-N5-C6-C7 162°; C9-C10-O11-H20 179° | 0.36 |
| 4 | O1-C2-O3-H13 -1°; O1-C2-C4-N5 -21°; C2-C4-N5-C6 -65°; C4-N5-C6-C7 163°; C9-C10-O11-H20 -1° | 0.86 |
| 5 | O1-C2-O3-H13 -178°; O1-C2-C4-N5 165°; C2-C4-N5-C6 -90°; C4-N5-C6-C7 26°; C9-C10-O11-H20 -1° | 1.12 |